**Electron affinities of radicals, calculated (gas phase, 298.15 K, ±2 kJ/mol)**

| radical | anion | electron affinity (kJ/mol) |
| --- | --- | --- |
| O=C(NC[N+](=O)[O-])c1cccc([S])c1 | O=C(NC[N+](=O)[O-])c1cccc([S-])c1 | 278.6 |
| O=C([N]C[N+](=O)[O-])c1cccc(S)c1 | O=C([N-]C[N+](=O)[O-])c1cccc(S)c1 | 368.9 |
| O=C([N]C[N+](=O)[O-])c1cccc(F)c1 | O=C([N-]C[N+](=O)[O-])c1cccc(F)c1 | 370.8 |